Electron affinities of radicals, computed (isolated molecules, 298.15 K, ±1.9 kJ/mol):

radical,anion,electron affinity (kJ/mol)
[NH]c1ccccc1N,[NH-]c1ccccc1N,139.7
[NH]c1ccccc1O,[NH-]c1ccccc1O,135.8
Nc1ccccc1[O],Nc1ccccc1[O-],187.9